Isomers of C7H8O2 (calculated, gas phase, 298.15 K, machine-learned potential, ±1.7 kJ/mol)

isomer	relative enthalpy (kJ/mol)
CC(=O)/C=C/C=C/C=O	0.0
C=Cc1cocc1CO	26.3
C#C/C=C(\C)OC(C)=O	64.3
C#CCC(=O)CCC=O	86.4